Calculated conformers of C[C@@H]1CCCC[C@@H]1S(C)(=O)=O (isolated molecules, atoms numbered as in the SMILES, hydrogens last, machine-learned potential, ±0.4 kJ/mol)

conformer: shape | relative energy (kJ/mol)
1: C6-C7-S8-C9 73°; C1 on C2 axial; S8 on C7 equatorial | 0.0
2: C6-C7-S8-C9 -44°; C1 on C2 axial; S8 on C7 equatorial | 3.5
3: C6-C7-S8-C9 47°; C1 on C2 equatorial; S8 on C7 axial | 7.2
4: C6-C7-S8-C9 -84°; C1 on C2 equatorial; S8 on C7 axial | 15.0
5: C6-C7-S8-C9 72° | 23.4